Proton affinities, computed (gas phase, 298.15 K, ±2 kJ/mol)

CC(=O)NCC(C)(C)CN

{"ion_formed": "CC(=O)NCC(C)(C)C[NH3+]", "atom": "N", "proton_affinity_kj_per_mol": 998.0}

CN(C)c1csc(N(C)B(O)OCCC(F)F)c1

{"ion_formed": "CN(B(O)OCCC(F)F)c1cc([NH+](C)C)cs1", "atom": "N", "proton_affinity_kj_per_mol": 956.0}
{"ion_formed": "CN(C)c1csc([NH+](C)B(O)OCCC(F)F)c1", "atom": "N", "proton_affinity_kj_per_mol": 889.6}
{"ion_formed": "CN(C)c1csc(N(C)B(O)[OH+]CCC(F)F)c1", "atom": "O", "proton_affinity_kj_per_mol": 841.6}
{"ion_formed": "CN(C)c1csc(N(C)B([OH2+])OCCC(F)F)c1", "atom": "O", "proton_affinity_kj_per_mol": 799.2}